Conformers (calculated, isolated molecules, atoms numbered as in the SMILES, hydrogens last, ±0.1 kcal/mol)

C#CCCNC(=O)C[N+](=O)[O-]

| conformer | shape | ΔE (kcal/mol) |
| --- | --- | --- |
| 1 | C2-C3-C4-N5 -60°; C3-C4-N5-C6 -79°; C4-N5-C6-O7 -4°; N5-C6-C8-N9 27°; C6-C8-N9-O10 -67°; hydrogen bond N5-H···O10 2.09 Å | 0.00 |
| 2 | C2-C3-C4-N5 -57°; C3-C4-N5-C6 -101°; C4-N5-C6-O7 -6°; N5-C6-C8-N9 -40°; C6-C8-N9-O10 68°; hydrogen bond N5-H···O10 2.07 Å | 0.41 |
| 3 | C2-C3-C4-N5 -179°; C3-C4-N5-C6 -79°; C4-N5-C6-O7 -1°; N5-C6-C8-N9 -36°; C6-C8-N9-O10 66°; hydrogen bond N5-H···O10 2.07 Å | 0.97 |
| 4 | C2-C3-C4-N5 55°; C3-C4-N5-C6 -109°; C4-N5-C6-O7 -14°; N5-C6-C8-N9 -44°; C6-C8-N9-O10 -110°; hydrogen bond N5-H···O11 2.07 Å | 1.61 |

C#CCNC(=O)CBr

| conformer | shape | ΔE (kcal/mol) |
| --- | --- | --- |
| 1 | C2-C3-N4-C5 -180°; C3-N4-C5-O6 1°; N4-C5-C7-Br8 5° | 0.00 |
| 2 | C2-C3-N4-C5 -142°; C3-N4-C5-O6 -1°; N4-C5-C7-Br8 3° | 0.13 |
| 3 | C2-C3-N4-C5 126°; C3-N4-C5-O6 3°; N4-C5-C7-Br8 2° | 0.17 |
| 4 | C2-C3-N4-C5 74°; C3-N4-C5-O6 -169°; N4-C5-C7-Br8 73° | 3.94 |